Computed acidities (gas phase, 298.15 K, ±0.5 kcal/mol)

CSC1CC(O)OC1=O:

ion formed: atom; deprotonation enthalpy (kcal/mol)
CS[C-]1CC(O)OC1=O: C; 352.6

CC(C)(C)CNC(=O)Cc1ccccc1:

CC(C)(C)C[N-]C(=O)Cc1ccccc1: N; 355.3
CC(C)(C)CNC(=O)[CH-]c1ccccc1: C; 360.7

O=CCCOC(F)(F)F:

O=C[CH-]COC(F)(F)F: C; 348.3

COC(=O)C(N)C(=O)NCN:

COC(=O)[C-](N)C(=O)NCN: C; 347.4
COC(=O)C(N)C(=O)[N-]CN: N; 351.8
COC(=O)C([NH-])C(=O)NCN: N; 369.9
COC(=O)C(N)C(=O)NC[NH-]: N; 380.8

C=Cc1cccc(C(=O)CN)c1:

C=Cc1cccc(C(=O)[CH-]N)c1: C; 356.2
C=Cc1cccc(C(=O)C[NH-])c1: N; 377.6

CN(C)C1CCCC(CN)N1:

CN(C)C1CCCC(CN)[N-]1: N; 379.4
CN(C)C1CCCC(C[NH-])N1: N; 389.3

CS(=O)(=O)C1CC(C(N)=O)C(=O)O1:

CS(=O)(=O)C1C[C-](C(N)=O)C(=O)O1: C; 330.0
CS(=O)(=O)C1CC(C([NH-])=O)C(=O)O1: N; 345.4
[CH2-]S(=O)(=O)C1CC(C(N)=O)C(=O)O1: C; 352.1
CS(=O)(=O)[C-]1CC(C(N)=O)C(=O)O1: C; 356.6

CSC1CCC(=O)C(CN)C1:

CSC1C[CH-]C(=O)C(CN)C1: C; 359.0
CSC1CCC(=O)[C-](CN)C1: C; 360.3
CSC1CCC(=O)C(C[NH-])C1: N; 381.9

CC(C)c1c[nH]c2cc(C(F)(F)F)ccc12:

CC(C)c1c[n-]c2cc(C(F)(F)F)ccc12: N; 340.7

Clc1ccc(-c2ccc(Br)[nH]2)cc1:

Clc1ccc(-c2ccc(Br)[n-]2)cc1: N; 333.8

CC(=O)NCC(=O)C=C(O)C(F)(F)F:

CC(=O)NCC(=O)C=C([O-])C(F)(F)F: O; 320.0
CC(=O)N[CH-]C(=O)C=C(O)C(F)(F)F: C; 331.0
CC(=O)[N-]CC(=O)C=C(O)C(F)(F)F: N; 344.2
[CH2-]C(=O)NCC(=O)C=C(O)C(F)(F)F: C; 364.1

O=C(CCl)OCC(F)(F)F:

O=C([CH-]Cl)OCC(F)(F)F: C; 351.0